# Electron affinities of radicals (calculated, isolated molecules, 298.15 K, ±1.8 kJ/mol)

| radical | anion | electron affinity (kJ/mol) |
| --- | --- | --- |
| C#CCNC([CH2])=O | C#CCNC([CH2-])=O | 164 |
| C#CC[CH]C(=O)O | C#CC[CH-]C(=O)O | 185 |
| C#CC[N]C(C)=O | C#CC[N-]C(C)=O | 282 |
| [C]#CCCC#CN(C)C | [C-]#CCCC#CN(C)C | 282 |
| [C]#CCCC#CCC=C | [C-]#CCCC#CCC=C | 291 |
| [C]#CCNC(C)=O | [C-]#CCNC(C)=O | 325 |
| C#CCCC([O])=O | C#CCCC(=O)[O-] | 347 |
| [C]#CCCC(=O)O | [C-]#CCCC(=O)O | 351 |